# Computed proton affinities (isolated molecules, 298.15 K, machine-learned potential, ±2 kJ/mol)

## NCN1CCC(Cc2ccccc2)CC1

ion formed: atom | proton affinity (kJ/mol)
- NC[NH+]1CCC(Cc2ccccc2)CC1: N | 990
- [NH3+]CN1CCC(Cc2ccccc2)CC1: N | 934

## COCC1CC1CN

- COCC1CC1C[NH3+]: N | 978

## C=CCC(=O)Nc1cccc(SC)c1

- C=CCC(=[OH+])Nc1cccc(SC)c1: O | 900
- C=CCC(=O)Nc1cccc([SH+]C)c1: S | 853

## O=CC(CCl)Cc1ccc(C(F)(F)F)cc1

- [OH+]=CC(CCl)Cc1ccc(C(F)(F)F)cc1: O | 795

## OCc1ccc2ccccc2c1

- [OH2+]Cc1ccc2ccccc2c1: O | 808

## O=C(O)c1cccc(Nc2cccc(OC(=O)n3cnnn3)c2)c1

- O=C(O)c1cccc(Nc2cccc(OC(=O)n3c[nH+]nn3)c2)c1: N | 878
- O=C(Oc1cccc(Nc2cccc(C(O)=[OH+])c2)c1)n1cnnn1: O | 873
- O=C(O)c1cccc([NH2+]c2cccc(OC(=O)n3cnnn3)c2)c1: N | 865
- O=C(O)c1cccc(Nc2cccc(OC(=O)n3cn[nH+]n3)c2)c1: N | 860
- O=C(O)c1cccc(Nc2cccc(OC(=O)n3cnn[nH+]3)c2)c1: N | 859
- O=C([OH2+])c1cccc(Nc2cccc(OC(=O)n3cnnn3)c2)c1: O | 809
- O=C(O)c1cccc(Nc2cccc(OC(=[OH+])n3cnnn3)c2)c1: O | 791
- O=C(O)c1cccc(Nc2cccc([OH+]C(=O)n3cnnn3)c2)c1: O | 735

## CC(=O)NC1C=N1

- CC(=[OH+])NC1C=N1: O | 871

## NC(=O)C1=CC2CCC1C2

- NC(=[OH+])C1=CC2CCC1C2: O | 908

## C=CCC(=O)CC=O

- C=CCC(=[OH+])CC=O: O | 851

## CC1CC([N+](=O)[O-])CO1

- CC1CC([N+](=O)[O-])C[OH+]1: O | 814